# Bond strengths, calculated (gas phase, 298.15 K, some bonds left out, ±0.5 kcal/mol)

## O=C(O)c1ccc([N+](=O)[O-])o1

bond	radicals formed	bond dissociation enthalpy (kcal/mol)
C-H	O=C(O)c1c[c]c([N+](=O)[O-])o1 + [H] (hydrogen atom)	122.5
C-H	O=C(O)c1[c]cc([N+](=O)[O-])o1 + [H] (hydrogen atom)	121.8
O-H	[O]C(=O)c1ccc([N+](=O)[O-])o1 + [H] (hydrogen atom)	112.1
C-C	O=[C]O + O=[N+]([O-])c1cc[c]o1	111.6
C-O	O=[C]c1ccc([N+](=O)[O-])o1 + [OH] (hydroxyl radical)	109.6
C-N	O=C(O)c1cc[c]o1 + O=[N+][O-]	73.4

## O=Cc1ccc(C=O)o1

bond	radicals formed	bond dissociation enthalpy (kcal/mol)
C-H	O=Cc1[c]cc(C=O)o1 + [H] (hydrogen atom)	121.3
C-C	[CH]=O (formyl radical) + O=Cc1cc[c]o1	104.9
C-H	O=[C]c1ccc(C=O)o1 + [H] (hydrogen atom)	91.8

## O=Cc1ccc(Cl)o1

bond	radicals formed	bond dissociation enthalpy (kcal/mol)
C-H	O=Cc1c[c]c(Cl)o1 + [H] (hydrogen atom)	121.4
C-H	O=Cc1[c]cc(Cl)o1 + [H] (hydrogen atom)	120.9
C-C	[CH]=O (formyl radical) + Clc1cc[c]o1	106.8
C-Cl	O=Cc1cc[c]o1 + [Cl] (chlorine atom)	100.8
C-H	O=[C]c1ccc(Cl)o1 + [H] (hydrogen atom)	91.3

## O=[N+]([O-])c1ccc(C(F)(F)F)o1

bond	radicals formed	bond dissociation enthalpy (kcal/mol)
C-H	O=[N+]([O-])c1[c]cc(C(F)(F)F)o1 + [H] (hydrogen atom)	122.8
C-H	O=[N+]([O-])c1c[c]c(C(F)(F)F)o1 + [H] (hydrogen atom)	121.8
C-F	O=[N+]([O-])c1ccc([C](F)F)o1 + [F] (fluorine atom)	115.6
C-C	O=[N+]([O-])c1cc[c]o1 + F[C](F)F	113.7
C-N	O=[N+][O-] + FC(F)(F)c1cc[c]o1	73.5

## O=[N+]([O-])c1ccc(CO)o1

bond	radicals formed	bond dissociation enthalpy (kcal/mol)
C-H	O=[N+]([O-])c1[c]cc(CO)o1 + [H] (hydrogen atom)	122.0
C-H	O=[N+]([O-])c1c[c]c(CO)o1 + [H] (hydrogen atom)	120.7
C-C	O=[N+]([O-])c1cc[c]o1 + [CH2]O	109.0
O-H	[O]Cc1ccc([N+](=O)[O-])o1 + [H] (hydrogen atom)	106.3
C-H	O=[N+]([O-])c1ccc([CH]O)o1 + [H] (hydrogen atom)	78.7
C-O	[CH2]c1ccc([N+](=O)[O-])o1 + [OH] (hydroxyl radical)	76.6
C-N	O=[N+][O-] + OCc1cc[c]o1	75.7

## OCc1ccc(Cc2ccccc2)o1

bond	radicals formed	bond dissociation enthalpy (kcal/mol)
C-H	OCc1c[c]c(Cc2ccccc2)o1 + [H] (hydrogen atom)	120.0
C-H	OCc1[c]cc(Cc2ccccc2)o1 + [H] (hydrogen atom)	119.8
C-H	OCc1ccc(Cc2cc[c]cc2)o1 + [H] (hydrogen atom)	112.9
C-H	OCc1ccc(Cc2[c]cccc2)o1 + [H] (hydrogen atom)	112.8
C-H	OCc1ccc(Cc2c[c]ccc2)o1 + [H] (hydrogen atom)	112.7
C-C	[CH2]O + [c]1ccc(Cc2ccccc2)o1	107.7
O-H	[O]Cc1ccc(Cc2ccccc2)o1 + [H] (hydrogen atom)	106.4
C-C	OCc1cc[c]o1 + [CH2]c1ccccc1 (benzyl radical)	100.1
C-C	[CH2]c1ccc(CO)o1 + [c]1ccccc1 (phenyl radical)	87.2
C-H	O[CH]c1ccc(Cc2ccccc2)o1 + [H] (hydrogen atom)	80.9
C-H	OCc1ccc([CH]c2ccccc2)o1 + [H] (hydrogen atom)	79.6
C-O	[OH] (hydroxyl radical) + [CH2]c1ccc(Cc2ccccc2)o1	77.1

## OCc1ccc(S)o1

bond	radicals formed	bond dissociation enthalpy (kcal/mol)
C-H	OCc1c[c]c(S)o1 + [H] (hydrogen atom)	120.3
C-H	OCc1[c]cc(S)o1 + [H] (hydrogen atom)	119.9
C-C	[CH2]O + Sc1cc[c]o1	107.5
O-H	[O]Cc1ccc(S)o1 + [H] (hydrogen atom)	106.2
C-S	OCc1cc[c]o1 + [SH] (sulfanyl radical)	94.9
C-H	O[CH]c1ccc(S)o1 + [H] (hydrogen atom)	80.4
C-O	[OH] (hydroxyl radical) + [CH2]c1ccc(S)o1	77.2
S-H	OCc1ccc([S])o1 + [H] (hydrogen atom)	72.4

## Oc1ccc(Cc2ccccc2)o1

bond	radicals formed	bond dissociation enthalpy (kcal/mol)
C-H	Oc1[c]cc(Cc2ccccc2)o1 + [H] (hydrogen atom)	121.5
C-H	Oc1c[c]c(Cc2ccccc2)o1 + [H] (hydrogen atom)	119.7
C-O	[OH] (hydroxyl radical) + [c]1ccc(Cc2ccccc2)o1	117.5
C-H	Oc1ccc(Cc2cc[c]cc2)o1 + [H] (hydrogen atom)	112.9
C-H	Oc1ccc(Cc2[c]cccc2)o1 + [H] (hydrogen atom)	112.9
C-H	Oc1ccc(Cc2c[c]ccc2)o1 + [H] (hydrogen atom)	112.6
C-C	[CH2]c1ccc(O)o1 + [c]1ccccc1 (phenyl radical)	85.8
C-H	Oc1ccc([CH]c2ccccc2)o1 + [H] (hydrogen atom)	78.3
O-H	[O]c1ccc(Cc2ccccc2)o1 + [H] (hydrogen atom)	64.9